Bonds broken and formed, computed (gas phase, 298.15 K, bond dissociation enthalpies in kJ/mol, machine-learned potential, ±2 kJ/mol)

Cc1cscc1N(C)C + ammonia, N -> CN(C)c1cscc1CN + hydrogen, [H][H]
Broken: C-H in Cc1cscc1N(C)C 375.3, N-H in ammonia, N 448.6
Formed: C-N in CN(C)c1cscc1CN 307.9, H-H in hydrogen, [H][H] 435.4
ΔH = 823.9 - 743.3 = 80.6 kJ/mol